# Calculated bonds broken and formed (isolated molecules, 298.15 K, bond dissociation enthalpies in kcal/mol, ±0.5 kcal/mol)

O=CC(O)C(O)C(F)(F)F + F (hydrogen fluoride) -> OC(F)C(F)(F)F + O=CCO
Broken: C-C in O=CC(O)C(O)C(F)(F)F 67.3, F-H in F (hydrogen fluoride) 136.3
Formed: C-F in OC(F)C(F)(F)F 114.3, C-H in O=CCO 79.5
ΔH = 203.6 - 193.8 = 9.8 kcal/mol